Length of the C-N bond by substituent, calculated (isolated molecules):

substituent: molecule; length of the C-N bond (Å)
acetamido: CC(=O)NCNS(=O)(=O)CCO; 1.471
trifluoromethyl: O=S(=O)(CCO)NCC(F)(F)F; 1.442
bromo: O=S(=O)(CCO)NCBr; 1.412
acetoxy: CC(=O)OCNS(=O)(=O)CCO; 1.427
fluoro: O=S(=O)(CCO)NCF; 1.415
dimethylamino: CN(C)CNS(=O)(=O)CCO; 1.448
aminomethyl: NCCNS(=O)(=O)CCO; 1.467
hydroxy: O=S(=O)(CCO)NCO; 1.458